# Bonds broken and formed, computed (gas phase, 298.15 K, bond dissociation enthalpies in kJ/mol, ±2 kJ/mol)

CCC(N)C(=O)OCC1CC1 + O -> CCC(N)C(=O)OCO + C1CC1
Broken: C-C in CCC(N)C(=O)OCC1CC1 415.2, O-H in O 496.4
Formed: C-O in CCC(N)C(=O)OCO 421.3, C-H in C1CC1 454.7
ΔH = 911.6 - 876.0 = 35.6 kJ/mol